# Conformers (computed, gas phase, atoms numbered as in the SMILES, hydrogens last, ±0.4 kJ/mol)

## C=C(C)[C@H]1CCC=C[C@@H]1[C@H]1CO1

conformer: shape | relative energy (kJ/mol)
1: C1-C2-C4-C5 118°; C8-C9-C10-C11 -31° | 0.0
2: C1-C2-C4-C5 109°; C8-C9-C10-C11 82° | 0.8
3: C1-C2-C4-C5 -105°; C8-C9-C10-C11 91° | 3.0
4: C1-C2-C4-C5 -91°; C8-C9-C10-C11 -28° | 3.1
5: C1-C2-C4-C5 -42°; C8-C9-C10-C11 85° | 5.5

## C=C(C)[C@H]1CCC=C[C@@H]1[C@@H]1CO1

1: C1-C2-C4-C5 122°; C8-C9-C10-C11 142° | 0.0
2: C1-C2-C4-C5 -60°; C8-C9-C10-C11 142° | 4.4
3: C1-C2-C4-C5 -106°; C8-C9-C10-C11 140° | 7.0
4: C1-C2-C4-C5 123°; C8-C9-C10-C11 12° | 7.4
5: C1-C2-C4-C5 -107°; C8-C9-C10-C11 16° | 8.4

## C=C(C)[C@H]1CCC=C[C@H]1CO

1: C1-C2-C4-C5 -19°; C8-C9-C10-O11 -159°; C9-C10-O11-H27 -72° | 0.0
2: C1-C2-C4-C5 -13°; C8-C9-C10-O11 58°; C9-C10-O11-H27 -51° | 4.1
3: C1-C2-C4-C5 -14°; C8-C9-C10-O11 71°; C9-C10-O11-H27 80° | 7.2
4: C1-C2-C4-C5 147°; C8-C9-C10-O11 -155°; C9-C10-O11-H27 -39° | 10.0
5: C1-C2-C4-C5 -91°; C8-C9-C10-O11 176°; C9-C10-O11-H27 -79° | 11.3